A relaxed molecule, computed positions (Å). Atoms in no particular order

| atom | x (Å) | y (Å) | z (Å) |
| --- | --- | --- | --- |
| C1 | 2.228 | -0.141 | -0.648 |
| C2 | -0.828 | -0.465 | 1.353 |
| H3 | 0.053 | -2.601 | 0.181 |
| H4 | -0.916 | -1.210 | 2.145 |
| H5 | -2.813 | -1.806 | -1.196 |
| S6 | -0.896 | -3.091 | -0.628 |
| H7 | 2.481 | 0.373 | -1.576 |
| H8 | -0.108 | 3.591 | -0.132 |
| H9 | -0.948 | 0.523 | 1.801 |
| C10 | -1.986 | -1.729 | -0.502 |
| O11 | 0.504 | -0.621 | 0.869 |
| H12 | -0.701 | 2.240 | -1.245 |
| H13 | 0.166 | 0.055 | -1.057 |
| C14 | 0.741 | 1.687 | 0.185 |
| H15 | 1.372 | 1.998 | 1.009 |
| C16 | 0.836 | 0.244 | -0.209 |
| C17 | -0.066 | 2.552 | -0.426 |
| C18 | -1.898 | -0.676 | 0.317 |
| H19 | -2.670 | 0.078 | 0.242 |
| H20 | 2.288 | -1.220 | -0.789 |
| F21 | 3.163 | 0.218 | 0.307 |

Bonds of each atom but hydrogen, with their lengths:
C1: H7 1.091, C16 1.510, H20 1.090, F21 1.384
C2: H4 1.091, H9 1.091, O11 1.426, C18 1.504
S6: H3 1.340, C10 1.749
C10: H5 1.082, S6 1.749, C18 1.337
O11: C2 1.426, C16 1.421
C14: H15 1.083, C16 1.499, C17 1.331
C16: C1 1.510, O11 1.421, H13 1.097, C14 1.499
C17: H8 1.081, H12 1.082, C14 1.331
C18: C2 1.504, C10 1.337, H19 1.082
F21: C1 1.384

Double bonds: C10=C18, C14=C17

SMILES: C=C[C@@H](CF)OC/C=C\S

Atoms in the order of the SMILES: C17, C14, C16, C1, F21, O11, C2, C18, C10, S6